Calculated conformers (gas phase, atoms numbered as in the SMILES, hydrogens last, machine-learned potential, ±0.004 eV)

**CC#CC(=C=O)CCCl**

conformer	shape	relative energy (eV)
1	C3-C4-C7-C8 -68°; C4-C7-C8-Cl9 -68°	0.000
2	C3-C4-C7-C8 -66°; C4-C7-C8-Cl9 175°	0.003
3	C3-C4-C7-C8 84°; C4-C7-C8-Cl9 -66°	0.097

**CC#CC(=C=O)CCN**

conformer	shape	relative energy (eV)
1	C3-C4-C7-C8 63°; C4-C7-C8-N9 63°; C7-C8-N9-H17 -66°	0.000
2	C3-C4-C7-C8 -65°; C4-C7-C8-N9 175°; C7-C8-N9-H17 -60°	0.047
3	C3-C4-C7-C8 63°; C4-C7-C8-N9 -176°; C7-C8-N9-H17 172°	0.051
4	C3-C4-C7-C8 75°; C4-C7-C8-N9 -61°; C7-C8-N9-H17 58°	0.051
5	C3-C4-C7-C8 80°; C4-C7-C8-N9 69°; C7-C8-N9-H17 78°	0.057

**CC#CC(=C=O)CS**

conformer	shape	relative energy (eV)
1	C3-C4-C7-S8 -67°; C4-C7-S8-H14 56°	0.000
2	C3-C4-C7-S8 64°; C4-C7-S8-H14 64°	0.022
3	C3-C4-C7-S8 -72°; C4-C7-S8-H14 171°	0.058

**CC#CC(=C=O)C[Si](C)(C)C**

conformer	shape	relative energy (eV)
1	C3-C4-C7-Si8 73°; C4-C7-Si8-C9 62°	0.000
2	C3-C4-C7-Si8 75°; C4-C7-Si8-C9 -58°	0.002

**CC#CC(=C=O)Cc1ccc(N)cc1**

conformer	shape	relative energy (eV)
1	C3-C4-C7-C8 179°; C4-C7-C8-C9 -84°; C10-C11-N12-H22 157°	0.000
2	C3-C4-C7-C8 63°; C4-C7-C8-C9 86°; C10-C11-N12-H22 -28°	0.026
3	C3-C4-C7-C8 -61°; C4-C7-C8-C9 99°; C10-C11-N12-H22 -156°	0.026
4	C3-C4-C7-C8 -63°; C4-C7-C8-C9 96°; C10-C11-N12-H22 -27°	0.027
5	C3-C4-C7-C8 63°; C4-C7-C8-C9 87°; C10-C11-N12-H22 27°	0.029

**CC#CC(=C=O)Cc1cccs1**

conformer	shape	relative energy (eV)
1	C3-C4-C7-C8 -60°; C4-C7-C8-C9 118°	0.000
2	C3-C4-C7-C8 -60°; C4-C7-C8-C9 124°	0.000
3	C3-C4-C7-C8 61°; C4-C7-C8-C9 -121°	0.000
4	C3-C4-C7-C8 -71°; C4-C7-C8-C9 -108°	0.010
5	C3-C4-C7-C8 -67°; C4-C7-C8-C9 -99°	0.011